Conformers (calculated, gas phase, atoms numbered as in the SMILES, hydrogens last, from a machine-learned potential, ±0.4 kJ/mol):

CCO[C@]12CCCCC[C@H](S(=O)(=O)NB(O)O)[C@H]1CCC[C@@H]2OC

{"conformer": "1", "shape": "C1-C2-O3-C4 -134°; C2-O3-C4-C5 -61°; C9-C10-S11-O12 85°; C10-S11-N14-B15 -103°; S11-N14-B15-O16 -5°; O3 on C4 equatorial; C5 on C4 axial; C10 on C18 equatorial; O23 on C22 axial; hydrogen bond N14-H···O3 2.18 Å; hydrogen bond O16-H···O12 1.88 Å", "relative_energy_kj_per_mol": 0.0}
{"conformer": "2", "shape": "C1-C2-O3-C4 -168°; C2-O3-C4-C5 -46°; C9-C10-S11-O12 -95°; C10-S11-N14-B15 -84°; S11-N14-B15-O16 170°; O3 on C4 axial; C5 on C4 equatorial; C10 on C18 axial; O23 on C22 equatorial; hydrogen bond O17-H···O13 1.92 Å", "relative_energy_kj_per_mol": 4.9}

CCO[C@]12CCCCC[C@H](S(=O)(=O)NB(O)O)[C@@H]1CCC[C@H]2OC

{"conformer": "1", "shape": "C1-C2-O3-C4 163°; C2-O3-C4-C5 -63°; C9-C10-S11-O12 65°; C10-S11-N14-B15 -88°; S11-N14-B15-O16 173°; hydrogen bond O17-H···O12 1.91 Å", "relative_energy_kj_per_mol": 0.0}
{"conformer": "2", "shape": "C1-C2-O3-C4 62°; C2-O3-C4-C5 -77°; C9-C10-S11-O12 60°; C10-S11-N14-B15 99°; S11-N14-B15-O16 -175°; O3 on C4 axial; C5 on C4 equatorial; C10 on C18 equatorial; O23 on C22 axial; hydrogen bond O17-H···O13 1.92 Å", "relative_energy_kj_per_mol": 9.0}
{"conformer": "3", "shape": "C1-C2-O3-C4 -174°; C2-O3-C4-C5 -40°; C9-C10-S11-O12 -76°; C10-S11-N14-B15 -82°; S11-N14-B15-O16 180°; hydrogen bond N14-H···O3 2.25 Å", "relative_energy_kj_per_mol": 45.3}

CCO[C@]12CCCCC[C@H](S(=O)(=O)NB(O)O)[C@@H]1CCC[C@@H]2OC

{"conformer": "1", "shape": "C1-C2-O3-C4 -120°; C2-O3-C4-C5 -51°; C9-C10-S11-O12 66°; C10-S11-N14-B15 -88°; S11-N14-B15-O16 -7°; hydrogen bond O16-H···O12 1.92 Å", "relative_energy_kj_per_mol": 0.0}
{"conformer": "2", "shape": "C1-C2-O3-C4 159°; C2-O3-C4-C5 -60°; C9-C10-S11-O12 178°; C10-S11-N14-B15 68°; S11-N14-B15-O16 170°", "relative_energy_kj_per_mol": 16.6}
{"conformer": "3", "shape": "C1-C2-O3-C4 -120°; C2-O3-C4-C5 -51°; C9-C10-S11-O12 63°; C10-S11-N14-B15 108°; S11-N14-B15-O16 2°; hydrogen bond O16-H···O13 1.90 Å", "relative_energy_kj_per_mol": 19.1}
{"conformer": "4", "shape": "C1-C2-O3-C4 -179°; C2-O3-C4-C5 -31°; C9-C10-S11-O12 63°; C10-S11-N14-B15 -77°; S11-N14-B15-O16 6°; O3 on C4 axial; C5 on C4 equatorial; C10 on C18 equatorial; O23 on C22 equatorial; hydrogen bond N14-H···O3 2.21 Å", "relative_energy_kj_per_mol": 22.8}
{"conformer": "5", "shape": "C1-C2-O3-C4 159°; C2-O3-C4-C5 -61°; C9-C10-S11-O12 23°; C10-S11-N14-B15 -171°; S11-N14-B15-O16 4°; O3 on C4 axial; C5 on C4 equatorial; C10 on C18 equatorial; O23 on C22 equatorial; hydrogen bond N14-H···O3 1.85 Å; hydrogen bond O16-H···O13 2.20 Å", "relative_energy_kj_per_mol": 30.0}

CCO[C@]12CCCCC[C@H]1CCC[C@H]2C(=O)[C@@H]1CCCNC1

{"conformer": "1", "shape": "C1-C2-O3-C4 170°; C2-O3-C4-C5 177°; C13-C14-C15-O16 -135°; C14-C15-C17-C18 -107°; O3 on C4 equatorial; C5 on C4 axial; C9 on C10 equatorial; C15 on C14 equatorial; C15 on C17 equatorial", "relative_energy_kj_per_mol": 0.0}
{"conformer": "2", "shape": "C1-C2-O3-C4 171°; C2-O3-C4-C5 -62°; C13-C14-C15-O16 36°; C14-C15-C17-C18 -148°", "relative_energy_kj_per_mol": 21.7}
{"conformer": "3", "shape": "C1-C2-O3-C4 -168°; C2-O3-C4-C5 -50°; C13-C14-C15-O16 40°; C14-C15-C17-C18 -153°", "relative_energy_kj_per_mol": 31.1}
{"conformer": "4", "shape": "C1-C2-O3-C4 162°; C2-O3-C4-C5 -71°; C13-C14-C15-O16 50°; C14-C15-C17-C18 -168°", "relative_energy_kj_per_mol": 32.0}
{"conformer": "5", "shape": "C1-C2-O3-C4 166°; C2-O3-C4-C5 47°; C13-C14-C15-O16 22°; C14-C15-C17-C18 -166°", "relative_energy_kj_per_mol": 43.4}

CCO[C@]12CCCCC[C@@H]1CCC[C@H]2C(=O)[C@H]1CCCNC1

{"conformer": "1", "shape": "C1-C2-O3-C4 174°; C2-O3-C4-C5 176°; C13-C14-C15-O16 17°; C14-C15-C17-C18 80°", "relative_energy_kj_per_mol": 0.0}
{"conformer": "2", "shape": "C1-C2-O3-C4 -164°; C2-O3-C4-C5 -50°; C13-C14-C15-O16 -150°; C14-C15-C17-C18 73°", "relative_energy_kj_per_mol": 8.2}
{"conformer": "3", "shape": "C1-C2-O3-C4 -117°; C2-O3-C4-C5 -56°; C13-C14-C15-O16 94°; C14-C15-C17-C18 -7°", "relative_energy_kj_per_mol": 21.6}
{"conformer": "4", "shape": "C1-C2-O3-C4 -169°; C2-O3-C4-C5 -49°; C13-C14-C15-O16 47°; C14-C15-C17-C18 81°", "relative_energy_kj_per_mol": 24.0}
{"conformer": "5", "shape": "C1-C2-O3-C4 -172°; C2-O3-C4-C5 70°; C13-C14-C15-O16 -158°; C14-C15-C17-C18 113°", "relative_energy_kj_per_mol": 31.8}

CCO[C@]12CCCCCC[C@@H]1CCN2

{"conformer": "1", "shape": "C1-C2-O3-C4 174°; C2-O3-C4-C5 -66°", "relative_energy_kj_per_mol": 0.0}
{"conformer": "2", "shape": "C1-C2-O3-C4 -172°; C2-O3-C4-C5 -162°", "relative_energy_kj_per_mol": 0.5}
{"conformer": "3", "shape": "C1-C2-O3-C4 112°; C2-O3-C4-C5 -65°", "relative_energy_kj_per_mol": 7.2}
{"conformer": "4", "shape": "C1-C2-O3-C4 -172°; C2-O3-C4-C5 -63°", "relative_energy_kj_per_mol": 7.4}
{"conformer": "5", "shape": "C1-C2-O3-C4 106°; C2-O3-C4-C5 -161°", "relative_energy_kj_per_mol": 7.4}